# Electron affinities of radicals (calculated, isolated molecules, 298.15 K, ±3 kJ/mol)

{"radical": "CC(=O)Oc1ccc2c(C[NH])c[nH]c2c1", "anion": "CC(=O)Oc1ccc2c(C[NH-])c[nH]c2c1", "electron_affinity_kj_per_mol": 97}
{"radical": "[CH2]C(=O)Oc1ccc2c(C)c[nH]c2c1", "anion": "[CH2-]C(=O)Oc1ccc2c(C)c[nH]c2c1", "electron_affinity_kj_per_mol": 205}
{"radical": "[CH2]C(=O)Oc1ccc2c(C3CC3)c[nH]c2c1", "anion": "[CH2-]C(=O)Oc1ccc2c(C3CC3)c[nH]c2c1", "electron_affinity_kj_per_mol": 205}
{"radical": "[CH2]C(=O)Oc1ccc2c(C(C)C)c[nH]c2c1", "anion": "[CH2-]C(=O)Oc1ccc2c(C(C)C)c[nH]c2c1", "electron_affinity_kj_per_mol": 206}
{"radical": "CC(=O)Oc1ccc2c(C[O])c[nH]c2c1", "anion": "CC(=O)Oc1ccc2c(C[O-])c[nH]c2c1", "electron_affinity_kj_per_mol": 206}
{"radical": "[CH2]C(=O)Oc1ccc2c(C(C)(C)C)c[nH]c2c1", "anion": "[CH2-]C(=O)Oc1ccc2c(C(C)(C)C)c[nH]c2c1", "electron_affinity_kj_per_mol": 207}
{"radical": "[CH2]C(=O)Oc1ccc2c(CN)c[nH]c2c1", "anion": "[CH2-]C(=O)Oc1ccc2c(CN)c[nH]c2c1", "electron_affinity_kj_per_mol": 212}
{"radical": "[CH2]C(=O)Oc1ccc2c(CO)c[nH]c2c1", "anion": "[CH2-]C(=O)Oc1ccc2c(CO)c[nH]c2c1", "electron_affinity_kj_per_mol": 214}
{"radical": "[CH2]C(=O)Oc1ccc2c(Br)c[nH]c2c1", "anion": "[CH2-]C(=O)Oc1ccc2c(Br)c[nH]c2c1", "electron_affinity_kj_per_mol": 220}
{"radical": "[CH2]C(=O)Oc1ccc2c(C(=O)O)c[nH]c2c1", "anion": "[CH2-]C(=O)Oc1ccc2c(C(=O)O)c[nH]c2c1", "electron_affinity_kj_per_mol": 222}
{"radical": "[CH2]C(=O)Oc1ccc2c(C(N)=O)c[nH]c2c1", "anion": "[CH2-]C(=O)Oc1ccc2c(C(N)=O)c[nH]c2c1", "electron_affinity_kj_per_mol": 227}
{"radical": "[CH2]C(=O)Oc1ccc2c(C(F)(F)F)c[nH]c2c1", "anion": "[CH2-]C(=O)Oc1ccc2c(C(F)(F)F)c[nH]c2c1", "electron_affinity_kj_per_mol": 228}
{"radical": "[CH2]C(=O)Oc1c[nH]c2cc([N+](=O)[O-])ccc12", "anion": "[CH2-]C(=O)Oc1c[nH]c2cc([N+](=O)[O-])ccc12", "electron_affinity_kj_per_mol": 235}
{"radical": "[CH2]C(=O)Oc1ccc2c(C#N)c[nH]c2c1", "anion": "[CH2-]C(=O)Oc1ccc2c(C#N)c[nH]c2c1", "electron_affinity_kj_per_mol": 236}
{"radical": "CC(=O)Oc1ccc2c(c1)[N]C=C2C1CC1", "anion": "CC(=O)Oc1ccc2c(C3CC3)c[n-]c2c1", "electron_affinity_kj_per_mol": 244}
{"radical": "CC(=O)Oc1ccc2c(c1)[N]C=C2C", "anion": "CC(=O)Oc1ccc2c(C)c[n-]c2c1", "electron_affinity_kj_per_mol": 245}
{"radical": "CC(=O)Oc1ccc2c(c1)[N]C=C2C(C)C", "anion": "CC(=O)Oc1ccc2c(C(C)C)c[n-]c2c1", "electron_affinity_kj_per_mol": 251}
{"radical": "CC(=O)Oc1ccc2c(c1)[N]C=C2C(C)(C)C", "anion": "CC(=O)Oc1ccc2c(C(C)(C)C)c[n-]c2c1", "electron_affinity_kj_per_mol": 253}
{"radical": "CC(=O)Oc1ccc2c(c1)[N]C=C2CN", "anion": "CC(=O)Oc1ccc2c(CN)c[n-]c2c1", "electron_affinity_kj_per_mol": 263}
{"radical": "CC(=O)Oc1ccc2c(c1)[N]C=C2CO", "anion": "CC(=O)Oc1ccc2c(CO)c[n-]c2c1", "electron_affinity_kj_per_mol": 277}
{"radical": "CC(=O)Oc1ccc2c(c1)[N]C=C2Br", "anion": "CC(=O)Oc1ccc2c(Br)c[n-]c2c1", "electron_affinity_kj_per_mol": 279}
{"radical": "CC(=O)Oc1ccc2c(C([NH])=O)c[nH]c2c1", "anion": "CC(=O)Oc1ccc2c(C([NH-])=O)c[nH]c2c1", "electron_affinity_kj_per_mol": 288}
{"radical": "CC(=O)Oc1ccc2c(c1)[N]C=C2C(N)=O", "anion": "CC(=O)Oc1ccc2c(C(N)=O)c[n-]c2c1", "electron_affinity_kj_per_mol": 307}
{"radical": "CC(=O)OC1=C[N]c2cc([N+](=O)[O-])ccc21", "anion": "CC(=O)Oc1c[n-]c2cc([N+](=O)[O-])ccc12", "electron_affinity_kj_per_mol": 311}
{"radical": "CC(=O)Oc1ccc2c(c1)[N]C=C2C(F)(F)F", "anion": "CC(=O)Oc1ccc2c(C(F)(F)F)c[n-]c2c1", "electron_affinity_kj_per_mol": 320}
{"radical": "CC(=O)Oc1ccc2c(c1)[N]C=C2C(=O)O", "anion": "CC(=O)Oc1ccc2c(C(=O)O)c[n-]c2c1", "electron_affinity_kj_per_mol": 320}
{"radical": "CC(=O)Oc1ccc2c(c1)[N]C=C2C#N", "anion": "CC(=O)Oc1ccc2c(C#N)c[n-]c2c1", "electron_affinity_kj_per_mol": 329}
{"radical": "CC(=O)Oc1ccc2c(C([O])=O)c[nH]c2c1", "anion": "CC(=O)Oc1ccc2c(C(=O)[O-])c[nH]c2c1", "electron_affinity_kj_per_mol": 345}